# Computed enthalpies of isomers (isolated molecules, 298.15 K)

## C13H15NO4 (±0.3 kcal/mol)

isomer,ΔH relative to the lowest isomer listed (kcal/mol)
C=CO[C@@H](/C=C\c1ccc([N+](=O)[O-])cc1)CCO,2.4
C=CO[C@@H](/C=C/c1ccc([N+](=O)[O-])cc1)CCO,0.0

## C16H22O2 (±0.3 kcal/mol)

isomer,ΔH relative to the lowest isomer listed (kcal/mol)
CO[C@@H]1CCC[C@@H](CC(=O)c2ccccc2)CC1,0.4
CO[C@@H]1CCC[C@H](CC(=O)c2ccccc2)CC1,0.0

## C4H4BrNO3 (±0.4 kcal/mol)

isomer,ΔH relative to the lowest isomer listed (kcal/mol)
N#CCOC(=O)[C@@H](O)Br,0.0
O=CCC(=O)O/N=C\Br,36.0

## C6H10ClNO (±0.4 kcal/mol)

isomer,ΔH relative to the lowest isomer listed (kcal/mol)
C=C[C@@H](CCl)O/C=C\N,30.3
C=C[C@@H](Cl)N/C=C/CO,26.6
O=C[C@@H]1CC[C@@H](Cl)CN1,0.0
CC(=O)[C@@H]1CCN(Cl)C1,21.8
C=CC/C(CCCl)=N/O,41.4
C=CCC(=N)OCCCl,14.4

## C7H11NO3S (±0.5 kcal/mol)

isomer,ΔH relative to the lowest isomer listed (kcal/mol)
C#C[C@@H]1CN(S(C)(=O)=O)CCO1,67.6
CC(=O)C[C@@H]1NC(=O)[C@@H]1[S@@](C)=O,29.7
CSN1C[C@@H](OC(C)=O)CC1=O,0.0

## C7H10O4 (±0.2 kcal/mol)

isomer,ΔH relative to the lowest isomer listed (kcal/mol)
O=C(O)[C@@H]1CCC(=O)[C@H](O)C1,0.3
O=C(O)[C@@H]1CCC(=O)[C@@H](O)C1,0.0

## C12H14O2 (±0.2 kcal/mol)

isomer,ΔH relative to the lowest isomer listed (kcal/mol)
CO/C(=C/Oc1ccccc1)C1CC1,0.0
CO/C(=C\Oc1ccccc1)C1CC1,1.0

## C17H28O2S3 (±0.3 kcal/mol)

isomer,ΔH relative to the lowest isomer listed (kcal/mol)
C1C[C@@H]2SCC[C@@H]2[C@@H](SC[C@@]23CCCS[C@H]2CCOOC3)C1,2.4
C1C[C@@H]2SCC[C@@H]2[C@H](SC[C@]23CCCS[C@@H]2CCOOC3)C1,0.0
C1C[C@@H]2SCC[C@@H]2[C@@H](SC[C@]23CCCS[C@H]2CCOOC3)C1,5.3
C1C[C@@H]2SCC[C@@H]2[C@@H](SC[C@@]23CCCS[C@@H]2CCOOC3)C1,0.8